## Conformers, calculated (gas phase, atoms numbered as in the SMILES, hydrogens last, ±0.1 kcal/mol)

### COC(=O)n1cnnc1C(C)=O

conformer: shape | relative energy (kcal/mol)
1: C1-O2-C3-O4 9°; O2-C3-N5-C6 -145°; N8-C9-C10-C11 31° | 0.00
2: C1-O2-C3-O4 1°; O2-C3-N5-C6 34°; N8-C9-C10-C11 33° | 0.86

### O=S(=O)(c1ccncc1)[C@@]12CCCC[C@H]1CCCC2

1: O1-S2-C4-C5 -24°; O1-S2-C10-C11 173°; S2 on C10 axial; C19 on C10 equatorial; C16 on C15 equatorial; S2 on C10 axial; C11 on C10 equatorial; C14 on C15 equatorial | 0.00
2: O1-S2-C4-C5 22°; O1-S2-C10-C11 -150°; S2 on C10 axial; C19 on C10 equatorial; C16 on C15 equatorial; S2 on C10 axial; C11 on C10 equatorial; C14 on C15 equatorial | 2.80
3: O1-S2-C4-C5 -30°; O1-S2-C10-C11 179° | 4.44

### CCC(=N)OCCOC

1: C1-C2-C3-N4 -110°; C2-C3-O5-C6 -176°; C3-O5-C6-C7 80°; O5-C6-C7-O8 67°; C6-C7-O8-C9 -175° | 0.00
2: C1-C2-C3-N4 -111°; C2-C3-O5-C6 -177°; C3-O5-C6-C7 -180°; O5-C6-C7-O8 -71°; C6-C7-O8-C9 178° | 0.04
3: C1-C2-C3-N4 116°; C2-C3-O5-C6 -180°; C3-O5-C6-C7 180°; O5-C6-C7-O8 -72°; C6-C7-O8-C9 177° | 0.17
4: C1-C2-C3-N4 -115°; C2-C3-O5-C6 -179°; C3-O5-C6-C7 -82°; O5-C6-C7-O8 -67°; C6-C7-O8-C9 178° | 0.21
5: C1-C2-C3-N4 -113°; C2-C3-O5-C6 -179°; C3-O5-C6-C7 -179°; O5-C6-C7-O8 180°; C6-C7-O8-C9 -180° | 0.54

### CC(=O)[C@H]1C[C@@H](Cl)CO1

1: C1-C2-C4-C5 -132° | 0.00
2: C1-C2-C4-C5 -130° | 1.55
3: C1-C2-C4-C5 79° | 2.80
4: C1-C2-C4-C5 62° | 3.06